## Bonds broken and formed (computed, gas phase, 298.15 K, bond dissociation enthalpies in kJ/mol, machine-learned potential, ±2 kJ/mol)

OC(O)C=Cc1ccco1 + OO -> O + OC(=Cc1ccco1)C(O)O
Broken: H-C in OC(O)C=Cc1ccco1 473.9, O-O in OO 209.5
Formed: H-O in O 496.4, C-O in OC(=Cc1ccco1)C(O)O 479.7
ΔH = 683.4 - 976.1 = -292.7 kJ/mol